Interaction energies of CO/C=C/Br and Fc1ccccc1 (fluorobenzene), Br···C (computed, gas phase, molecules kept rigid in the shapes that they have in contact, zero with the same shapes far apart, ±0.4 kJ/mol)

| distance (Å) | interaction energy (kJ/mol) |
| --- | --- |
| 3.44 | -10.1 |
| 3.64 | -17.6 |
| 3.84 | -19.3 |
| 4.04 | -18.3 |
| 4.24 | -16.3 |
| 4.54 | -12.9 |
| 4.84 | -9.9 |
| 5.34 | -6.4 |
| 5.84 | -4.1 |
| 6.84 | -1.9 |
| 7.84 | -1.0 |
| 9.84 | -0.4 |